## Tree cut from copper, Cu30, calculated

Root-mean-square spreads of the atoms along three axes (Å): as cut 3.3 × 2.4 × 1.9, relaxed 2.5 × 1.8 × 1.6

Energy released: 16.4 eV, error not measured

As cut (Å):
Cu -1.82 -5.42 7.17
Cu -1.83 -3.54 5.37
Cu -1.81 -3.59 9.01
Cu -1.81 3.62 5.39
Cu -0.01 -5.34 5.37
Cu -0.02 -3.61 10.80
Cu 0.05 -1.78 1.81
Cu -0.03 -1.83 5.38
Cu 0.01 -1.81 8.94
Cu 0.00 -1.78 12.58
Cu -0.00 -0.00 -0.00
Cu -0.00 -0.01 3.58
Cu -0.03 -0.00 7.17
Cu -0.02 -0.01 10.78
Cu 0.02 1.80 5.36
Cu 0.03 1.80 9.00
Cu 1.77 -1.78 0.02
Cu 1.81 -1.82 3.62
Cu 1.76 -1.78 7.19
Cu 1.78 -1.79 10.78
Cu 1.78 -0.01 1.79
Cu 1.77 -0.01 5.39
Cu 1.78 0.03 8.95
Cu 1.83 0.00 12.59
Cu 3.61 -1.78 5.41
Cu 3.62 -1.80 8.99
Cu 5.37 -1.77 7.19
Cu 5.38 0.02 5.37
Cu 7.23 -1.80 5.43
Cu 7.18 -0.01 7.17

Relaxed (Å):
Cu (-0.61, -4.29, 6.64); Cu (-0.69, -2.18, 5.54); Cu (-1.87, -2.25, 7.76); Cu (-0.91, 1.98, 6.45); Cu (0.22, -3.94, 4.16); Cu (-0.79, -3.09, 9.83); Cu (0.26, -1.65, 3.33); Cu (1.74, -3.64, 6.01); Cu (0.46, -2.52, 7.80); Cu (-0.05, -1.46, 11.64); Cu (0.18, 0.49, 2.29); Cu (-0.43, 0.25, 4.70); Cu (-0.48, -0.30, 7.05); Cu (-0.48, -0.76, 9.39); Cu (1.33, 1.20, 6.21); Cu (0.37, 1.40, 8.54); Cu (2.19, -1.07, 1.97); Cu (2.35, -2.69, 3.82); Cu (2.87, -2.56, 7.97); Cu (1.49, -2.20, 9.97); Cu (1.90, 0.28, 3.93); Cu (1.58, -1.24, 5.87); Cu (2.07, -0.29, 8.14); Cu (1.45, 0.18, 10.50); Cu (3.86, -2.25, 5.73); Cu (3.58, -1.03, 9.87); Cu (4.55, -0.85, 7.64); Cu (3.52, 0.25, 5.78); Cu (4.02, -0.91, 3.66); Cu (5.69, -0.67, 5.43)